Calculated conformers (isolated molecules, atoms numbered as in the SMILES, hydrogens last, from a machine-learned potential, ±0.4 kJ/mol):

C1CCC(NCOc2nnno2)C1

conformer: shape | relative energy (kJ/mol)
1: C3-C4-N5-C6 77°; C4-N5-C6-O7 -63°; N5-C6-O7-C8 -65°; C6-O7-C8-N9 -1° | 0.0
2: C3-C4-N5-C6 81°; C4-N5-C6-O7 -67°; N5-C6-O7-C8 -63°; C6-O7-C8-N9 -3° | 1.9
3: C3-C4-N5-C6 -34°; C4-N5-C6-O7 -63°; N5-C6-O7-C8 -66°; C6-O7-C8-N9 -1° | 7.5
4: C3-C4-N5-C6 -63°; C4-N5-C6-O7 -63°; N5-C6-O7-C8 178°; C6-O7-C8-N9 1° | 8.6
5: C3-C4-N5-C6 174°; C4-N5-C6-O7 -59°; N5-C6-O7-C8 -69°; C6-O7-C8-N9 177° | 14.7

C[C@H](OCCO)n1ccnc1

1: C1-C2-O3-C4 175°; C2-O3-C4-C5 -180°; O3-C4-C5-O6 -62°; C4-C5-O6-H20 54°; C1-C2-N7-C8 60° | 0.0
2: C1-C2-O3-C4 175°; C2-O3-C4-C5 -179°; O3-C4-C5-O6 -62°; C4-C5-O6-H20 54°; C1-C2-N7-C8 -125° | 3.3
3: C1-C2-O3-C4 173°; C2-O3-C4-C5 -83°; O3-C4-C5-O6 -57°; C4-C5-O6-H20 44°; C1-C2-N7-C8 62° | 4.4
4: C1-C2-O3-C4 -63°; C2-O3-C4-C5 -172°; O3-C4-C5-O6 -61°; C4-C5-O6-H20 54°; C1-C2-N7-C8 -176° | 8.5

COC(=O)CCc1csnn1

1: C1-O2-C3-O4 0°; O2-C3-C5-C6 -164°; C3-C5-C6-C7 69°; C5-C6-C7-C8 -96° | 0.0
2: C1-O2-C3-O4 0°; O2-C3-C5-C6 179°; C3-C5-C6-C7 -180°; C5-C6-C7-C8 -120° | 5.6
3: C1-O2-C3-O4 0°; O2-C3-C5-C6 -47°; C3-C5-C6-C7 -60°; C5-C6-C7-C8 98° | 8.5

N#Cc1cc(C(F)(F)F)n[nH]1

conformer: shape; relative energy (kJ/mol)
1: C4-C5-C6-F7 -120°; 0.0
2: C4-C5-C6-F7 -180°; 1.2

CN[C@H]1C[C@H](NO)[C@H]2[C@H](S(C)(=O)=O)SC[C@@]2(C(C)(C)C)C1

conformer: shape | relative energy (kJ/mol)
1: C1-N2-C3-C4 -53°; C4-C5-N6-O7 69°; C5-N6-O7-H31 -129°; C8-C9-S10-C11 -72°; C15-C16-C17-C18 -77°; N2 on C3 equatorial; N6 on C5 axial; C9 on C8 axial; C15 on C16 equatorial; C17 on C16 axial | 0.0
2: C1-N2-C3-C4 163°; C4-C5-N6-O7 -79°; C5-N6-O7-H31 126°; C8-C9-S10-C11 -56°; C15-C16-C17-C18 -175°; hydrogen bond N6-H···O12 2.04 Å | 1.3
3: C1-N2-C3-C4 -51°; C4-C5-N6-O7 68°; C5-N6-O7-H31 118°; C8-C9-S10-C11 -179°; C15-C16-C17-C18 -75° | 2.3
4: C1-N2-C3-C4 65°; C4-C5-N6-O7 69°; C5-N6-O7-H31 -128°; C8-C9-S10-C11 -68°; C15-C16-C17-C18 70° | 8.4
5: C1-N2-C3-C4 172°; C4-C5-N6-O7 -70°; C5-N6-O7-H31 129°; C8-C9-S10-C11 -162°; C15-C16-C17-C18 -172°; hydrogen bond N6-H···O12 2.00 Å | 8.8

CN[C@H]1C[C@H](NO)[C@@H]2[C@H](S(C)(=O)=O)SC[C@]2(C(C)(C)C)C1

1: C1-N2-C3-C4 160°; C4-C5-N6-O7 62°; C5-N6-O7-H31 123°; C8-C9-S10-C11 177°; C15-C16-C17-C18 171°; hydrogen bond N6-H···O13 2.05 Å | 0.0
2: C1-N2-C3-C4 73°; C4-C5-N6-O7 78°; C5-N6-O7-H31 69°; C8-C9-S10-C11 175°; C15-C16-C17-C18 -81°; N2 on C3 equatorial; N6 on C5 axial; C9 on C8 equatorial; C15 on C16 axial; C17 on C16 equatorial; hydrogen bond N6-H···O13 2.21 Å | 6.4
3: C1-N2-C3-C4 -77°; C4-C5-N6-O7 63°; C5-N6-O7-H31 125°; C8-C9-S10-C11 178°; C15-C16-C17-C18 171°; hydrogen bond N6-H···O13 2.06 Å | 9.1
4: C1-N2-C3-C4 -49°; C4-C5-N6-O7 66°; C5-N6-O7-H31 -131°; C8-C9-S10-C11 172°; C15-C16-C17-C18 37°; N2 on C3 equatorial; N6 on C5 axial; C9 on C8 equatorial; C15 on C16 axial; C17 on C16 equatorial; hydrogen bond N6-H···O13 2.07 Å | 14.2